## Calculated bond dissociation enthalpies of OCC=Cc1ccc(C(F)(F)F)cc1 (isolated molecules, 298.15 K, machine-learned potential, ±0.6 kcal/mol)

bond: radicals formed, bond dissociation enthalpy (kcal/mol)
- C-O: [OH] + [CH2]C=Cc1ccc(C(F)(F)F)cc1, 74.6
- C-C: [CH2]O + [CH]=Cc1ccc(C(F)(F)F)cc1, 97.7
- C-C: [CH]=CCO + FC(F)(F)c1cc[c]cc1, 117.0
- C-C: OCC=Cc1cc[c]cc1 + F[C](F)F, 110.7
- C-F: OCC=Cc1ccc([C](F)F)cc1 + [F], 117.4
- O-H: [O]CC=Cc1ccc(C(F)(F)F)cc1 + [H], 105.3
- C-H: O[CH]C=Cc1ccc(C(F)(F)F)cc1 + [H], 75.5
- C-H: OC[C]=Cc1ccc(C(F)(F)F)cc1 + [H], 109.2
- C-H: OCC=[C]c1ccc(C(F)(F)F)cc1 + [H], 103.8
- C-H: OCC=Cc1[c]cc(C(F)(F)F)cc1 + [H], 112.7
- C-H: OCC=Cc1c[c]c(C(F)(F)F)cc1 + [H], 114.1